Computed conformers (isolated molecules, atoms numbered as in the SMILES, hydrogens last, from a machine-learned potential, ±0.4 kJ/mol):

C#CC[C@H](CC=O)[C@H]1CO1

| conformer | shape | relative energy (kJ/mol) |
| --- | --- | --- |
| 1 | C2-C3-C4-C5 57°; C3-C4-C5-C6 68°; C4-C5-C6-O7 4°; C3-C4-C8-C9 -141° | 0.00 |
| 2 | C2-C3-C4-C5 -61°; C3-C4-C5-C6 166°; C4-C5-C6-O7 -7°; C3-C4-C8-C9 -137° | 0.45 |
| 3 | C2-C3-C4-C5 -57°; C3-C4-C5-C6 -63°; C4-C5-C6-O7 -3°; C3-C4-C8-C9 -144° | 2.89 |
| 4 | C2-C3-C4-C5 58°; C3-C4-C5-C6 171°; C4-C5-C6-O7 117°; C3-C4-C8-C9 -142° | 5.79 |
| 5 | C2-C3-C4-C5 55°; C3-C4-C5-C6 161°; C4-C5-C6-O7 -31°; C3-C4-C8-C9 80° | 7.81 |

C#CC[C@H](CC=O)[C@@H]1CO1

| conformer | shape | relative energy (kJ/mol) |
| --- | --- | --- |
| 1 | C2-C3-C4-C5 60°; C3-C4-C5-C6 69°; C4-C5-C6-O7 3°; C3-C4-C8-C9 -97° | 0.00 |
| 2 | C2-C3-C4-C5 46°; C3-C4-C5-C6 66°; C4-C5-C6-O7 7°; C3-C4-C8-C9 24° | 4.72 |
| 3 | C2-C3-C4-C5 -169°; C3-C4-C5-C6 -61°; C4-C5-C6-O7 -1°; C3-C4-C8-C9 -98° | 5.11 |
| 4 | C2-C3-C4-C5 -174°; C3-C4-C5-C6 69°; C4-C5-C6-O7 -111°; C3-C4-C8-C9 -97° | 6.80 |
| 5 | C2-C3-C4-C5 -66°; C3-C4-C5-C6 166°; C4-C5-C6-O7 -2°; C3-C4-C8-C9 32° | 7.08 |

CN(C)c1ccc(Cc2ncnc(C(=O)N3CCCCCC3)n2)o1

| conformer | shape | relative energy (kJ/mol) |
| --- | --- | --- |
| 1 | C1-N2-C4-C5 -145°; C6-C7-C8-C9 78°; C7-C8-C9-N10 -130°; N12-C13-C14-O15 -77°; C13-C14-N16-C17 176° | 0.00 |
| 2 | C1-N2-C4-C5 6°; C6-C7-C8-C9 114°; C7-C8-C9-N10 -92°; N12-C13-C14-O15 -64°; C13-C14-N16-C17 -10° | 5.03 |
| 3 | C1-N2-C4-C5 5°; C6-C7-C8-C9 -121°; C7-C8-C9-N10 -127°; N12-C13-C14-O15 -74°; C13-C14-N16-C17 -176° | 5.50 |
| 4 | C1-N2-C4-C5 11°; C6-C7-C8-C9 120°; C7-C8-C9-N10 -81°; N12-C13-C14-O15 85°; C13-C14-N16-C17 3° | 9.69 |
| 5 | C1-N2-C4-C5 -138°; C6-C7-C8-C9 88°; C7-C8-C9-N10 59°; N12-C13-C14-O15 -95°; C13-C14-N16-C17 -5° | 13.21 |

CC(=O)Oc1cc(C2CC2)ccn1

| conformer | shape | relative energy (kJ/mol) |
| --- | --- | --- |
| 1 | C1-C2-O4-C5 -178°; C2-O4-C5-C6 -57°; C6-C7-C8-C9 -32° | 0.00 |
| 2 | C1-C2-O4-C5 -178°; C2-O4-C5-C6 -70°; C6-C7-C8-C9 -33° | 0.21 |
| 3 | C1-C2-O4-C5 178°; C2-O4-C5-C6 72°; C6-C7-C8-C9 -145° | 0.79 |
| 4 | C1-C2-O4-C5 -177°; C2-O4-C5-C6 -62°; C6-C7-C8-C9 -126° | 7.46 |
| 5 | C1-C2-O4-C5 23°; C2-O4-C5-C6 -139°; C6-C7-C8-C9 -145° | 10.41 |

CNCc1cncc(OC(F)(F)F)n1

| conformer | shape | relative energy (kJ/mol) |
| --- | --- | --- |
| 1 | C1-N2-C3-C4 61°; N2-C3-C4-C5 -132°; C7-C8-O9-C10 179°; C8-O9-C10-F11 -179° | 0.00 |
| 2 | C1-N2-C3-C4 79°; N2-C3-C4-C5 20°; C7-C8-O9-C10 -178°; C8-O9-C10-F11 180° | 0.95 |
| 3 | C1-N2-C3-C4 172°; N2-C3-C4-C5 123°; C7-C8-O9-C10 178°; C8-O9-C10-F11 62° | 1.33 |

C#C[C@H](C)[C@H]1CN[C@H](NC(C)=O)C1

| conformer | shape | relative energy (kJ/mol) |
| --- | --- | --- |
| 1 | C2-C3-C5-C6 -60°; N7-C8-N9-C10 167°; C8-N9-C10-C11 -175° | 0.00 |
| 2 | C2-C3-C5-C6 63°; N7-C8-N9-C10 167°; C8-N9-C10-C11 -174° | 6.59 |
| 3 | C2-C3-C5-C6 -61°; N7-C8-N9-C10 -62°; C8-N9-C10-C11 177°; hydrogen bond N7-H···O12 2.29 Å | 7.99 |
| 4 | C2-C3-C5-C6 -175°; N7-C8-N9-C10 -63°; C8-N9-C10-C11 178° | 10.59 |